Geometry (calculated, gas phase, Å, at the energy minimum)

19
C5H11ClNP
C -1.008 -1.772 -0.808
H -1.930 -1.197 -0.714
H -1.132 -2.513 -1.597
H -0.821 -2.296 0.128
C -0.273 0.247 -2.610
H -0.751 1.041 0.182
C 0.944 0.333 1.385
H 0.390 1.074 -2.861
H -1.263 0.641 -2.381
C 0.209 0.536 0.118
N 1.347 1.412 0.482
H -0.218 1.709 2.524
H -0.344 -0.404 -3.481
H 1.584 -0.540 1.448
Cl -0.779 -0.443 3.310
H 2.170 1.120 -0.037
P 0.427 -0.698 -1.200
C 0.347 0.795 2.675
H 1.103 0.953 3.438
SMILES: CP(C)[C@@H]1N[C@H]1CCl

31
C13H16N2
C 0.608 -2.957 -1.343
C 0.393 1.611 2.395
C -0.732 1.274 4.547
H 1.282 1.825 0.469
H 2.520 -2.540 -2.396
H 0.039 -2.831 -2.253
H 0.225 -3.705 -0.667
C 1.038 -0.408 -1.450
C -0.412 0.500 0.397
C -0.304 0.232 -1.086
H 1.068 -0.560 -2.533
H 1.855 0.278 -1.209
N -1.875 2.033 -1.639
H 0.267 2.226 -1.657
C 1.257 -1.731 -0.766
H -2.317 -0.307 3.100
C -0.623 1.009 3.142
C 2.101 -2.778 -1.429
H -1.101 -0.466 -1.354
H 1.313 -1.690 0.314
C -1.532 0.155 2.519
H 1.094 2.273 2.883
H -2.129 -0.750 0.672
H 2.721 -3.405 -0.807
C -0.535 1.511 -1.887
C -1.421 -0.091 1.157
N -0.819 1.491 5.681
H -0.457 1.272 -2.948
H -1.961 2.333 -0.676
C 0.491 1.354 1.037
H -2.051 2.844 -2.214
SMILES: N#Cc1ccc([C@@H](CN)CC2CC2)cc1

23
C10H10N2O
C 0.517 0.316 -0.371
H 1.902 -2.699 -2.473
H 0.547 -3.779 -2.097
H 1.517 3.568 -0.351
N 0.892 -0.868 -1.052
C 1.335 -3.162 -1.670
C 0.914 2.708 -0.100
C -0.926 1.703 1.048
C -2.387 0.155 1.765
H 1.481 -0.707 -1.850
N -1.500 -0.471 0.927
H 2.107 1.385 -1.305
C -2.088 1.485 1.854
H 1.989 -3.812 -1.093
O 0.071 -2.557 0.252
H -1.329 -1.463 0.842
H -0.440 3.807 1.151
C -0.578 0.445 0.494
C 0.702 -2.173 -0.722
C 1.252 1.461 -0.645
C -0.173 2.843 0.741
H -2.629 2.222 2.421
H -3.175 -0.407 2.235
SMILES: CC(=O)Nc1cccc2cc[nH]c12

38
C13H18F2N2O2S
H -3.148 1.498 -0.062
H 2.920 -1.729 0.557
N -1.783 -0.334 1.908
C 2.565 2.482 0.184
F 3.608 2.534 1.061
H 0.392 0.739 0.601
O 0.396 1.347 -1.371
N -2.132 -1.113 2.931
H -3.105 -3.834 1.218
C 2.428 -0.783 0.336
C -2.584 -2.330 2.667
C 1.708 1.398 -1.911
F 2.456 3.718 -0.373
C -2.064 1.626 -0.146
H -1.617 1.650 1.716
H 1.695 2.303 -2.514
C -1.878 -0.756 0.648
H 3.694 1.929 -1.463
H 4.259 0.302 0.215
H 2.116 -0.351 1.288
H -2.896 -3.513 -1.134
H -3.111 -1.854 -1.695
C 3.388 0.124 -0.418
C -2.474 -2.511 -1.104
H 1.874 0.542 -2.568
H 1.657 2.304 0.756
C 0.094 0.385 -0.390
H -2.848 -2.920 3.534
H 3.739 -0.414 -1.300
O -1.538 2.281 0.986
H -1.735 -0.090 -1.381
C -1.429 0.245 -0.389
H -1.856 2.262 -1.003
C -2.725 -2.834 1.376
H -1.493 -2.537 -1.579
C -2.365 -2.035 0.313
C 2.864 1.479 -0.910
S 0.928 -1.211 -0.584
SMILES: Cc1ccnnc1[C@@H](CO)[C@@H]1OC[C@@H](C(F)F)CCS1

38
C13H18F2N2O2S
H 0.804 -3.016 -0.249
C -0.557 2.088 1.572
C -1.444 1.647 2.730
C 0.673 -2.626 -3.451
N 0.196 -0.406 -4.211
H -3.302 -0.833 1.140
C -2.118 0.277 2.552
H 1.157 1.858 -2.375
H -0.529 1.152 -0.705
H -1.464 -0.503 2.945
H -0.024 -2.035 -5.411
H 1.484 -4.104 -1.465
C 2.200 1.114 -0.951
H 0.718 -3.682 -3.680
H 1.727 -0.766 -0.049
H 0.201 0.946 3.984
H 2.552 1.465 0.016
H -3.016 0.266 3.169
C 0.912 -0.761 -2.028
F -0.177 2.873 4.301
H 2.474 -2.820 -0.769
H -1.174 2.409 0.731
C -2.491 -0.106 1.122
C 1.470 -3.076 -1.109
C -0.034 0.435 -0.047
F -1.447 1.265 5.055
H 3.062 0.753 -1.523
C 1.019 -2.155 -2.202
C 0.261 -1.714 -4.420
C 1.239 -0.065 -0.728
O 1.590 2.214 -1.585
S -1.175 -0.957 0.216
O 0.337 1.068 1.150
N 0.525 0.057 -3.007
H 0.047 2.941 1.877
H -2.206 2.421 2.857
H -2.843 0.745 0.537
C -0.648 1.629 4.014
SMILES: Cc1ccnnc1[C@@H](CO)[C@@H]1OC[C@H](C(F)F)CCS1

19
C6H9BO2Si
C 0.713 0.378 -0.981
H -1.024 -2.126 0.469
C -0.276 1.134 1.100
H 0.920 2.361 -0.206
O -0.152 -3.266 -1.607
O 1.121 -1.906 -3.013
H 0.500 2.414 3.423
Si -0.540 2.468 2.375
C -0.819 -0.145 1.264
H -0.473 3.789 1.719
C 0.176 -0.903 -0.819
C -0.596 -1.144 0.325
H 0.043 -3.897 -2.303
H -1.857 2.291 3.016
H 1.482 -1.029 -3.138
H -1.427 -0.365 2.133
C 0.493 1.379 -0.043
H 1.314 0.617 -1.852
B 0.402 -2.050 -1.861
SMILES: OB(O)c1ccc([SiH3])cc1